**Conformers, calculated (gas phase, atoms numbered as in the SMILES, hydrogens last, ±0.4 kJ/mol)**

**CS[C@@H]1[C@@H](/C=N/O)[C@]1(C)C(=O)Nc1cccnc1**

conformer,shape,ΔE (kJ/mol)
1,C1-S2-C3-C4 145°; C3-C4-C5-N6 -148°; C5-N6-O7-H25 180°; C4-C8-C10-O11 134°; C8-C10-N12-C13 -178°,0.00
2,C1-S2-C3-C4 153°; C3-C4-C5-N6 -151°; C5-N6-O7-H25 -179°; C4-C8-C10-O11 -150°; C8-C10-N12-C13 180°,1.78
3,C1-S2-C3-C4 146°; C3-C4-C5-N6 -8°; C5-N6-O7-H25 178°; C4-C8-C10-O11 134°; C8-C10-N12-C13 -179°,4.30
4,C1-S2-C3-C4 -76°; C3-C4-C5-N6 -1°; C5-N6-O7-H25 178°; C4-C8-C10-O11 41°; C8-C10-N12-C13 179°,5.28

**CS[C@@H]1[C@@H](/C=N\O)[C@]1(C)C(=O)Nc1cccnc1**

conformer,shape,ΔE (kJ/mol)
1,C1-S2-C3-C4 151°; C3-C4-C5-N6 161°; C5-N6-O7-H25 179°; C4-C8-C10-O11 -142°; C8-C10-N12-C13 176°; hydrogen bond N12-H···O7 2.23 Å,0.00
2,C1-S2-C3-C4 151°; C3-C4-C5-N6 160°; C5-N6-O7-H25 180°; C4-C8-C10-O11 -142°; C8-C10-N12-C13 176°; hydrogen bond N12-H···O7 2.26 Å,5.66
3,C1-S2-C3-C4 143°; C3-C4-C5-N6 -166°; C5-N6-O7-H25 179°; C4-C8-C10-O11 136°; C8-C10-N12-C13 -177°,7.61
4,C1-S2-C3-C4 -75°; C3-C4-C5-N6 -110°; C5-N6-O7-H25 -177°; C4-C8-C10-O11 42°; C8-C10-N12-C13 180°,15.87
5,C1-S2-C3-C4 149°; C3-C4-C5-N6 149°; C5-N6-O7-H25 178°; C4-C8-C10-O11 -7°; C8-C10-N12-C13 179°,19.03

**CS[C@@H]1[C@H](C=O)OCS[C@@H]1CN**

conformer,shape,ΔE (kJ/mol)
1,C1-S2-C3-C4 -114°; C3-C4-C5-O6 59°; S9-C10-C11-N12 178°; C10-C11-N12-H24 168°; S2 on C3 axial; C5 on C4 equatorial; C11 on C10 equatorial,0.00
2,C1-S2-C3-C4 -113°; C3-C4-C5-O6 55°; S9-C10-C11-N12 71°; C10-C11-N12-H24 -179°; S2 on C3 axial; C5 on C4 equatorial; C11 on C10 equatorial,4.97
3,C1-S2-C3-C4 65°; C3-C4-C5-O6 74°; S9-C10-C11-N12 -180°; C10-C11-N12-H24 -156°; S2 on C3 axial; C5 on C4 equatorial; C11 on C10 equatorial,8.89
4,C1-S2-C3-C4 -115°; C3-C4-C5-O6 55°; S9-C10-C11-N12 59°; C10-C11-N12-H24 70°; S2 on C3 axial; C5 on C4 equatorial; C11 on C10 equatorial,9.41
5,C1-S2-C3-C4 66°; C3-C4-C5-O6 72°; S9-C10-C11-N12 180°; C10-C11-N12-H24 68°; S2 on C3 axial; C5 on C4 equatorial; C11 on C10 equatorial,11.41

**CS[C@@H]1[C@@H](C[C@@H]2CCCS2)[C@]1(F)Cl**

conformer,shape,ΔE (kJ/mol)
1,C1-S2-C3-C4 149°; C3-C4-C5-C6 163°; C4-C5-C6-C7 -66°,0.00
2,C1-S2-C3-C4 149°; C3-C4-C5-C6 166°; C4-C5-C6-C7 -67°,0.13
3,C1-S2-C3-C4 148°; C3-C4-C5-C6 152°; C4-C5-C6-C7 -179°,0.37
4,C1-S2-C3-C4 149°; C3-C4-C5-C6 154°; C4-C5-C6-C7 179°,0.68
5,C1-S2-C3-C4 149°; C3-C4-C5-C6 -78°; C4-C5-C6-C7 -65°,1.61

**CS[C@@H]1[C@H](C[C@@H]2CCCS2)[C@@]1(F)Cl**

conformer,shape,ΔE (kJ/mol)
1,C1-S2-C3-C4 142°; C3-C4-C5-C6 79°; C4-C5-C6-C7 180°,0.00
2,C1-S2-C3-C4 145°; C3-C4-C5-C6 -164°; C4-C5-C6-C7 57°,1.07
3,C1-S2-C3-C4 145°; C3-C4-C5-C6 -167°; C4-C5-C6-C7 57°,2.82
4,C1-S2-C3-C4 143°; C3-C4-C5-C6 -152°; C4-C5-C6-C7 -64°,4.66
5,C1-S2-C3-C4 -85°; C3-C4-C5-C6 -162°; C4-C5-C6-C7 56°,4.79

**CS[C@@H]1[C@@H](CCO)CCC[C@@H]1C(N)=O**

conformer,shape,ΔE (kJ/mol)
1,C1-S2-C3-C4 -123°; C3-C4-C5-C6 -51°; C4-C5-C6-O7 85°; C5-C6-O7-H24 -168°; C10-C11-C12-N13 13°; S2 on C3 axial; C5 on C4 axial; C12 on C11 equatorial,0.00
2,C1-S2-C3-C4 43°; C3-C4-C5-C6 -174°; C4-C5-C6-O7 171°; C5-C6-O7-H24 61°; C10-C11-C12-N13 123°; S2 on C3 equatorial; C5 on C4 equatorial; C12 on C11 axial,0.51
3,C1-S2-C3-C4 44°; C3-C4-C5-C6 80°; C4-C5-C6-O7 -59°; C5-C6-O7-H24 -174°; C10-C11-C12-N13 126°; S2 on C3 equatorial; C5 on C4 equatorial; C12 on C11 axial,2.62
4,C1-S2-C3-C4 -103°; C3-C4-C5-C6 -61°; C4-C5-C6-O7 70°; C5-C6-O7-H24 61°; C10-C11-C12-N13 -65°; S2 on C3 axial; C5 on C4 axial; C12 on C11 equatorial,3.97
5,C1-S2-C3-C4 -155°; C3-C4-C5-C6 -69°; C4-C5-C6-O7 -179°; C5-C6-O7-H24 176°; C10-C11-C12-N13 162°; S2 on C3 axial; C5 on C4 axial; C12 on C11 equatorial,8.56